Computed positions (Å), a relaxed molecule. Atoms in the order of the SMILES, hydrogens last

C1: at (1.29, 1.26, 0.58)
C2: at (0.40, 0.08, 0.30)
C3: at (0.81, -1.12, 1.13)
F4: at (0.03, -2.22, 0.81)
O5: at (0.45, -0.22, -1.08)
C6: at (-0.87, -0.51, -1.50)
C7: at (-1.69, 0.39, -0.61)
O8: at (-0.96, 0.38, 0.61)
H9: at (1.26, 1.52, 1.64)
H10: at (0.94, 2.11, 0.00)
H11: at (2.32, 1.04, 0.29)
H12: at (1.85, -1.38, 0.92)
H13: at (0.68, -0.91, 2.19)
H14: at (-1.11, -1.56, -1.34)
H15: at (-0.95, -0.27, -2.56)
H16: at (-1.75, 1.41, -1.01)
H17: at (-2.70, 0.02, -0.40)

Bonds of each atom but hydrogen, with their lengths:
C1: C2 1.50, H9 1.09, H10 1.09, H11 1.09
C2: C1 1.50, C3 1.52, O5 1.41, O8 1.43
C3: C2 1.52, F4 1.39, H12 1.09, H13 1.09
F4: C3 1.39
O5: C2 1.41, C6 1.42
C6: O5 1.42, C7 1.51, H14 1.09, H15 1.09
C7: C6 1.51, O8 1.42, H16 1.10, H17 1.10
O8: C2 1.43, C7 1.42

SMILES: CC1(CF)OCCO1